Computed forces (±0.009 eV/Å), one bond to hydrogen stretched or pressed. Atoms in the order of the SMILES, hydrogens last

molecule,bond,relaxed length (Å),length (Å),"force on H, away from its neighbour (eV/Å)",energy above the relaxed shape (eV)
c1c[nH]c(C2CC2)c1,C6–H13,1.08,0.95,6.70,0.38
O=CCc1ccc(Cl)cc1,C3–H13,1.09,1.30,-3.98,0.53
CCC[C@H](C(=O)O)N(C)C,C3–H16,1.10,1.42,-4.31,0.96
C=CCC/C(O)=C\C(N)=O,N9–H20,1.00,1.21,-5.16,0.63
CN(C)[C@H]1C=C([S@@](C)=O)C1,C3–H14,1.10,1.22,-2.42,0.15
CC(=O)[C@H](C=O)/C=C\N(C)C,C1–H13,1.10,1.01,3.73,0.15
CO[C@H](Br)CCN,N7–H17,1.01,0.89,8.03,0.43